(BeF2)5 clusters (machine-learned potential, ±0.5 kcal/mol), calculated

isomer,shape,neighbours per atom,relative energy (kcal/mol)
A,flattened,2.3,0
B,long,2.3,0
C,flattened,2.4,3
D,long,2.3,9
E,flattened,2.1,12

Isomer A (Å):
F 0.464 -0.355 -0.083
F 2.691 2.650 -2.825
F -2.368 2.195 2.197
F 0.297 -2.104 1.849
Be -0.446 -3.286 1.184
F 0.437 1.445 -1.978
F -1.377 -0.121 1.561
F -1.196 -2.349 0.210
Be -1.507 1.396 1.466
F -0.434 -4.651 1.381
F 1.972 1.755 -0.391
F -0.507 1.870 0.416
Be 0.534 1.135 -0.443
Be 1.854 2.059 -1.902
Be -0.453 -1.135 0.870

Neighbours:
Be: 3 with 3 F, 2 with 4 F
F: 7 with 2 Be, 3 with 1 Be

Isomer B (Å):
15
Be5F10
F       1.861      0.844     -0.023
Be      0.331     -0.138      2.765
F      -2.329     -0.898      4.986
F       0.246     -0.679      4.228
F       1.173      1.136      2.478
Be      4.728      0.452      0.925
F       3.469      0.154      1.730
F       4.279      0.966     -0.443
Be      2.907      1.216     -1.068
F      -1.226     -0.060      2.675
F       2.662      1.691     -2.344
F       1.111     -0.964      1.704
Be      1.970      0.310      1.415
F       6.034      0.292      1.352
Be     -1.294     -0.601      4.123

Neighbours:
Be: 3 with 3 F, 2 with 4 F
F: 7 with 2 Be, 3 with 1 Be

Isomer C (Å):
atom,x,y,z
F,0.491,2.008,0.834
F,-1.276,-0.968,-1.528
Be,0.900,0.635,0.272
F,0.612,0.752,-1.276
F,-1.397,-2.859,0.288
F,-1.353,3.855,0.799
F,-1.564,1.664,-0.598
Be,-0.639,-1.925,-0.410
Be,-0.863,0.360,-0.976
F,0.902,-2.073,-0.616
F,2.112,-0.211,0.548
F,3.434,-2.346,-0.071
Be,-0.855,2.633,0.391
F,-0.415,-0.254,0.525
Be,2.244,-1.642,-0.050

Neighbours:
Be: 3 with 4 F, 2 with 3 F
F: 6 with 2 Be, 3 with 1 Be, 1 with 3 Be

---

(NaI)4 clusters (from a machine-learned potential, ±0.5 kcal/mol)

isomer  shape    neighbours per atom  relative energy (kcal/mol)
A       round    3.0                  0
B       long     2.5                  18
C       compact  2.8                  20
D       long     2.8                  20

Isomer A (Å):
8
Na4I4
Na      1.686     -0.192     -0.846
Na     -1.617      1.286     -1.862
I       0.733      2.651     -0.553
I      -3.247      0.472      0.537
I      -0.397     -1.341     -2.689
Na     -0.608      1.263      1.759
I       0.854     -1.373      1.802
Na     -1.521     -1.952      0.045

Neighbours:
I: 4 with 3 Na
Na: 4 with 3 I

Isomer B (Å):
atom,x,y,z
I,-3.718,0.883,-2.701
Na,-1.646,-1.014,-1.847
Na,0.514,-1.379,1.380
Na,-4.319,0.527,0.067
I,1.251,-1.725,-1.630
I,-2.466,-1.477,1.128
Na,3.417,-0.168,-0.425
I,2.873,0.063,2.367

Neighbours:
I: 2 with 2 Na, 2 with 3 Na
Na: 2 with 3 I, 2 with 2 I

Isomer C (Å):
atom,x,y,z
I,1.720,-1.366,1.687
I,-1.744,1.667,0.913
Na,-1.295,-1.170,1.611
Na,1.181,-3.578,-0.082
Na,0.376,0.089,-0.928
I,1.826,2.328,-2.176
Na,0.150,3.575,-0.232
I,-1.331,-2.564,-1.112

Neighbours:
I: 3 with 3 Na, 1 with 2 Na
Na: 2 with 2 I, 1 with 3 I, 1 with 4 I

---

(NaI)5 clusters (±0.05 eV)

isomer,shape,neighbours per atom,relative energy (eV)
A,compact,3.0,0.0
B,compact,2.8,0.1
C,compact,3.0,0.1
D,compact,3.0,0.2

Isomer A (Å):
I (-3.47, 0.32, -2.79); I (0.24, -1.82, 0.55); Na (-2.24, 2.50, -1.36); Na (-0.27, 0.63, 2.28); I (-1.75, 3.17, 1.51); Na (2.44, 0.08, -0.08); Na (-0.92, -0.77, -2.00); Na (1.06, 3.56, 0.58); I (2.59, 1.75, 2.36); I (0.87, 1.90, -1.98)

Neighbours:
I: 3 with 3 Na, 1 with 2 Na, 1 with 4 Na
Na: 5 with 3 I

Isomer B (Å):
10
Na5I5
Na      0.726      0.118     -4.057
I      -2.259      0.085     -4.439
Na     -3.773     -0.539      0.749
I       0.946     -1.781     -1.732
Na      0.732      0.885     -0.409
I      -2.060      1.806      0.389
Na     -1.847      2.390     -2.587
I      -4.079     -3.034     -0.569
Na     -1.983     -2.177     -2.425
I       1.137      2.768     -2.720

Neighbours:
I: 4 with 3 Na, 1 with 2 Na
Na: 4 with 3 I, 1 with 2 I

Isomer C (Å):
Na (-0.81, 3.87, -0.50); I (1.80, -0.43, -1.21); Na (0.27, 1.39, -3.04); Na (-1.01, -1.65, -0.86); Na (-0.47, 0.55, 1.60); Na (2.57, 2.40, -0.35); I (1.38, 4.08, -2.57); I (-2.17, 1.25, -1.27); I (-1.47, -2.16, 1.92); I (0.80, 3.21, 1.92)

Neighbours:
I: 3 with 3 Na, 1 with 4 Na, 1 with 2 Na
Na: 5 with 3 I

---

(SiC)4 clusters (±0.05 eV)

| isomer | shape | neighbours per atom | relative energy (eV) |
| --- | --- | --- | --- |
| A | flattened | 3.0 | 0.0 |
| B | flattened | 2.8 | 0.2 |
| C | flat | 2.8 | 0.4 |
| D | compact | 3.2 | 0.5 |
| E | compact | 2.5 | 0.5 |

Isomer A (Å):
Si -0.601 2.506 2.064
C -0.718 1.902 -0.840
C -0.895 0.643 1.710
C -0.659 2.635 0.194
Si -0.796 0.096 -1.338
C -0.961 -0.175 0.554
Si 0.772 1.093 0.426
Si -1.157 -1.142 2.121

Neighbours:
C: 2 with 1 C and 2 Si, 2 with 1 C and 3 Si
Si: 3 with 2 C, 1 with 4 C

Isomer B (Å):
8
C4Si4
Si      0.456     -0.463     -1.849
Si     -0.857      0.414      0.222
C       0.532     -1.188     -0.103
C       0.805      1.146     -0.918
C       0.816      1.747      0.202
Si      0.382      2.181      1.900
Si      0.108     -0.156      2.716
C       0.499     -0.959      1.146

Neighbours:
C: 4 with 1 C and 2 Si
Si: 2 with 1 C and 1 Si, 1 with 2 C, 1 with 4 C

Isomer C (Å):
atom,x,y,z
C,-1.935,0.213,-0.209
C,-0.753,-0.605,-0.269
Si,-3.370,1.347,-0.125
Si,2.169,0.764,-0.004
C,0.473,1.450,0.029
Si,-2.078,-1.730,-0.462
C,0.493,0.065,-0.142
Si,-1.252,2.051,0.043

Neighbours:
C: 2 with 2 C and 1 Si, 1 with 1 C and 3 Si, 1 with 1 C and 2 Si
Si: 2 with 2 C, 1 with 1 C and 1 Si, 1 with 2 C and 1 Si

---

(SnO)3 clusters (from a machine-learned potential, ±0.05 eV)

{"isomer": "A", "shape": "flat", "neighbours per atom": "2.0", "relative energy (eV)": "0.0"}
{"isomer": "B", "shape": "flattened", "neighbours per atom": "2.3", "relative energy (eV)": "0.2"}
{"isomer": "C", "shape": "compact", "neighbours per atom": "2.7", "relative energy (eV)": "0.5"}
{"isomer": "D", "shape": "long", "neighbours per atom": "2.0", "relative energy (eV)": "2.0"}
{"isomer": "E", "shape": "flat", "neighbours per atom": "1.7", "relative energy (eV)": "2.6"}
{"isomer": "F", "shape": "flat", "neighbours per atom": "1.7", "relative energy (eV)": "4.0"}
{"isomer": "G", "shape": "round", "neighbours per atom": "2.7", "relative energy (eV)": "4.0"}

Isomer A (Å):
atom,x,y,z
Sn,1.215,-1.448,-1.013
O,1.580,-1.172,0.905
Sn,-1.293,1.176,-0.251
O,-0.245,-0.148,-1.271
Sn,0.954,-0.073,2.419
O,-0.459,0.974,1.525

Neighbours:
O: 3 with 2 Sn
Sn: 3 with 2 O

Isomer B (Å):
6
Sn3O3
O       0.141      0.200      1.996
Sn      0.068      0.423     -0.398
Sn      2.131      0.677      2.029
O       2.045      0.536      0.094
Sn     -0.654     -1.682      1.895
O      -0.391     -1.529     -0.024

Neighbours:
O: 2 with 2 Sn, 1 with 3 Sn
Sn: 2 with 2 O, 1 with 3 O

Isomer C (Å):
atom,x,y,z
Sn,1.416,-0.608,-0.643
Sn,-1.537,-1.446,0.009
Sn,-0.356,1.416,0.499
O,-0.011,-0.745,1.118
O,1.522,1.292,-0.105
O,-0.717,-0.053,-1.191

Neighbours:
O: 2 with 3 Sn, 1 with 2 Sn
Sn: 2 with 3 O, 1 with 2 O

---

(ZnO)2 clusters (machine-learned potential, ±0.05 eV)

| isomer | shape | neighbours per atom | relative energy (eV) |
| --- | --- | --- | --- |
| A | flat | 2.0 | 0.0 |
| B | flat | 1.5 | 0.5 |
| C | flat | 2.0 | 2.0 |
| D | flat | 1.5 | 2.1 |
| E | flat | 2.0 | 2.4 |
| F | flat | 1.5 | 2.9 |
| G | flat | 1.5 | 3.0 |

Isomer A (Å):
Zn (1.02, 0.91, -1.97); Zn (0.03, -1.12, -1.44); O (1.52, -0.32, -0.64); O (-0.48, 0.10, -2.76)

Neighbours:
O: 2 with 2 Zn
Zn: 2 with 2 O

Isomer B (Å):
O -0.377 1.115 -0.789
O 2.420 -0.922 -1.422
Zn -0.681 2.852 -1.111
Zn 1.023 0.136 -1.118

Neighbours:
O: 1 with 2 Zn, 1 with 1 Zn
Zn: 1 with 1 O, 1 with 2 O

Isomer C (Å):
O (-0.60, -1.54, 0.22); Zn (0.81, -2.90, 0.09); Zn (-0.51, 0.30, 0.90); O (0.89, -1.06, 0.78)

Neighbours:
O: 2 with 2 Zn
Zn: 2 with 2 O